Calculated positions (Å), displacements from the relaxed shape (Å), forces (eV/Å, ±0.009) and work on the way back, half of force times distance (eV), distorted molecules. Atoms in the order of the SMILES, hydrogens last

C[S@](=O)/C=C/C(=O)Cc1ccc(C#N)cc1:

atom x y z dx dy dz Fx Fy Fz work
C1 2.762 -0.573 -3.248 0.000 0.000 0.000 0.004 -0.014 0.001 0.000
S2 3.028 0.970 -2.362 0.000 0.000 0.000 0.004 0.002 -0.007 0.000
O3 3.544 0.625 -1.020 0.000 0.000 0.000 0.001 -0.002 0.004 0.000
C4 1.311 1.362 -2.185 0.000 0.000 0.000 -0.009 0.012 -0.017 0.000
C5 0.793 1.487 -0.964 0.000 0.000 0.000 -0.005 0.000 0.005 0.000
C6 -0.627 1.889 -0.774 0.000 0.000 0.000 -0.008 0.006 -0.027 0.000
O7 -1.367 2.111 -1.709 0.000 0.000 0.000 0.016 -0.007 0.019 0.000
C8 -1.106 1.967 0.662 0.000 0.000 0.000 -0.010 0.031 0.009 0.000
C9 -1.211 0.576 1.233 0.000 0.000 0.000 -0.007 -0.041 0.016 0.000
C10 -2.194 -0.291 0.750 0.000 0.000 0.000 0.056 0.053 0.023 0.000
C11 -2.298 -1.583 1.238 0.000 0.000 0.000 0.010 -0.295 0.145 0.000
C12 -1.407 -2.026 2.220 0.000 0.000 0.000 -0.136 -1.876 0.717 0.000
C13 -1.520 -3.449 2.762 -0.006 -0.086 0.033 1.286 15.750 -5.997 0.780
N14 -1.602 -4.442 3.140 0.000 0.000 0.000 -1.094 -13.370 5.090 0.000
C15 -0.417 -1.171 2.703 0.000 0.000 0.000 -0.097 -0.327 0.066 0.000
C16 -0.324 0.122 2.208 0.000 0.000 0.000 -0.049 0.050 -0.069 0.000
H17 3.746 -0.983 -3.459 0.000 0.000 0.000 -0.006 0.001 0.001 0.000
H18 2.233 -0.368 -4.177 0.000 0.000 0.000 0.000 0.003 -0.004 0.000
H19 2.193 -1.244 -2.609 0.000 0.000 0.000 0.002 0.003 0.006 0.000
H20 0.739 1.559 -3.084 0.000 0.000 0.000 0.008 -0.002 0.009 0.000
H21 1.420 1.293 -0.101 0.000 0.000 0.000 -0.001 -0.001 0.002 0.000
H22 -2.076 2.462 0.664 0.000 0.000 0.000 0.014 0.000 -0.001 0.000
H23 -0.400 2.557 1.248 0.000 0.000 0.000 -0.008 -0.006 -0.003 0.000
H24 -2.878 0.053 -0.015 0.000 0.000 0.000 -0.001 -0.010 0.008 0.000
H25 -3.061 -2.252 0.869 0.000 0.000 0.000 0.008 0.025 -0.005 0.000
H26 0.270 -1.522 3.460 0.000 0.000 0.000 0.012 0.019 0.004 0.000
H27 0.442 0.784 2.585 0.000 0.000 0.000 0.011 -0.004 0.007 0.000

Sum of the work: 0.780 eV. Energy above the relaxed shape: 0.731 eV

CS(=O)(=O)c1ccc(-c2ccc(F)cc2)cc1:

atom x y z dx dy dz Fx Fy Fz work
C1 -4.001 2.118 -1.170 0.000 0.000 0.000 0.031 -0.004 -0.004 0.000
S2 -3.977 0.751 -0.050 0.000 0.000 0.000 0.025 -0.018 0.001 0.000
O3 -4.666 -0.337 -0.678 0.000 0.000 0.000 0.000 0.002 -0.002 0.000
O4 -4.388 1.236 1.235 0.000 0.000 0.000 -0.005 0.005 0.000 0.000
C5 -2.266 0.333 0.047 0.000 0.000 0.000 -0.007 0.024 0.022 0.000
C6 -1.466 0.947 1.005 0.000 0.000 0.000 -0.023 0.017 0.006 0.000
C7 -0.117 0.629 1.066 0.000 0.000 0.000 -0.016 -0.014 -0.007 0.000
C8 0.441 -0.299 0.180 0.000 0.000 0.000 0.026 0.062 0.021 0.000
C9 1.879 -0.632 0.249 0.000 0.000 0.000 -0.408 0.172 -0.006 0.000
C10 2.320 -1.944 0.055 0.000 0.000 0.000 -2.221 1.395 0.032 0.000
C11 3.634 -2.162 0.134 -0.035 0.101 0.014 2.335 -6.560 -0.906 0.378
C12 4.575 -1.253 0.381 0.000 0.000 0.000 0.999 2.447 0.506 0.000
F13 5.881 -1.553 0.443 0.000 0.000 0.000 -0.284 -0.244 -0.066 0.000
C14 4.182 0.059 0.577 0.000 0.000 0.000 0.237 0.323 0.085 0.000
C15 2.828 0.360 0.511 0.000 0.000 0.000 -0.018 0.026 0.003 0.000
C16 -0.386 -0.910 -0.767 0.000 0.000 0.000 0.007 -0.012 -0.003 0.000
C17 -1.737 -0.600 -0.837 0.000 0.000 0.000 -0.028 -0.017 -0.025 0.000
H18 -3.411 2.929 -0.753 0.000 0.000 0.000 -0.007 -0.007 -0.002 0.000
H19 -3.609 1.796 -2.131 0.000 0.000 0.000 -0.001 -0.001 0.008 0.000
H20 -5.044 2.409 -1.261 0.000 0.000 0.000 -0.030 0.013 -0.003 0.000
H21 -1.909 1.641 1.706 0.000 0.000 0.000 0.007 -0.011 -0.009 0.000
H22 0.504 1.079 1.828 0.000 0.000 0.000 0.005 0.005 0.002 0.000
H23 1.598 -2.728 -0.125 0.000 0.000 0.000 0.189 -0.070 0.006 0.000
H24 4.020 -3.276 -0.017 0.000 0.000 0.000 -0.796 2.419 0.331 0.000
H25 4.924 0.819 0.768 0.000 0.000 0.000 -0.029 0.055 0.007 0.000
H26 2.508 1.385 0.643 0.000 0.000 0.000 0.002 -0.019 -0.003 0.000
H27 0.034 -1.622 -1.463 0.000 0.000 0.000 0.000 0.004 -0.004 0.000
H28 -2.384 -1.079 -1.559 0.000 0.000 0.000 0.012 0.006 0.010 0.000

Sum of the work: 0.378 eV. Energy above the relaxed shape: 0.399 eV

c1ccc(O[C@H]2O[C@H]2[C@H]2CO2)cc1:

atom x y z dx dy dz Fx Fy Fz work
C1 2.306 -2.905 -1.298 0.047 0.025 0.042 -2.050 -3.215 -4.197 0.176
C2 1.002 -2.841 -1.926 -0.011 -0.049 0.021 0.739 2.959 2.362 0.052
C3 0.097 -1.794 -1.453 -0.019 0.040 0.046 -1.246 -6.495 -7.195 0.284
C4 0.491 -1.047 -0.511 0.019 -0.039 -0.073 0.203 6.182 6.615 0.360
O5 -0.472 -0.104 -0.068 -0.003 -0.026 -0.017 -0.366 0.810 0.398 0.013
C6 -0.293 0.486 1.202 -0.001 0.030 -0.003 0.475 -3.067 -0.139 0.046
O7 0.605 1.525 1.307 0.028 -0.037 -0.014 0.920 0.934 0.477 0.008
C8 -0.768 1.807 1.538 0.078 0.031 0.077 -1.155 -0.007 -5.075 0.241
C9 -1.491 2.580 0.411 0.013 0.031 0.028 -1.209 -0.111 -0.384 0.015
C10 -2.982 3.015 0.583 -0.100 0.011 0.018 4.535 -0.573 1.904 0.213
O11 -1.857 3.925 0.732 -0.067 0.013 0.025 0.073 -0.456 -0.509 0.012
C12 1.710 -1.049 0.137 -0.007 0.071 -0.031 2.415 -0.609 1.128 0.048
C13 2.609 -2.048 -0.330 0.006 0.045 -0.042 1.335 2.020 3.537 0.025
H14 3.013 -3.707 -1.693 0.061 -0.025 -0.005 -0.879 1.288 0.842 0.045
H15 0.702 -3.378 -2.776 -0.035 0.057 -0.005 -0.077 -0.965 -0.752 0.024
H16 -0.888 -1.713 -2.004 -0.030 0.004 -0.052 1.252 0.155 1.167 0.049
H17 -0.173 -0.307 1.987 0.019 -0.019 -0.001 -0.208 0.810 -0.653 0.009
H18 -1.141 1.996 2.457 0.020 -0.039 -0.009 -0.564 0.761 3.111 0.034
H19 -1.143 2.344 -0.665 -0.018 -0.042 -0.048 -0.443 0.633 1.946 0.056
H20 -3.541 3.189 -0.250 -0.037 0.027 0.056 -1.494 0.269 -2.065 0.027
H21 -3.434 2.827 1.528 -0.033 0.058 0.042 -0.531 -0.286 0.343 -0.008
H22 2.047 -0.369 1.045 0.040 0.079 0.082 -1.085 -1.441 -2.314 0.173
H23 3.563 -2.197 0.219 -0.008 -0.012 0.036 -0.642 0.407 -0.549 0.010

Sum of the work: 1.911 eV. Energy above the relaxed shape: 1.917 eV

NC[C@H]1CCN=N1:

atom x y z dx dy dz Fx Fy Fz work
N1 -1.666 -0.117 -0.053 0.113 0.212 -0.014 0.261 -13.967 -1.657 1.454
C2 -0.727 -0.952 1.087 0.106 -0.010 0.200 9.355 7.565 -29.323 2.474
C3 0.798 -0.310 0.751 0.264 -0.023 0.009 -9.391 -1.416 2.846 1.211
C4 0.986 -0.334 -0.634 -0.102 -0.060 0.049 6.349 0.764 -3.289 0.427
C5 0.874 1.237 -1.015 -0.019 0.055 0.079 5.029 -2.210 3.395 -0.026
N6 0.625 1.831 0.327 0.083 -0.078 0.174 -0.155 7.636 -7.175 0.928
N7 0.237 1.220 1.206 -0.139 0.073 0.093 1.715 -5.950 4.248 0.139
H8 -1.900 0.668 0.233 0.140 0.077 -0.060 -3.112 9.200 3.916 -0.019
H9 -2.723 -0.821 -0.141 -0.094 0.052 -0.055 4.102 3.074 0.470 0.126
H10 -0.972 -1.039 1.812 0.168 -0.159 -0.124 -9.166 -0.807 28.090 2.447
H11 -0.881 -1.865 0.767 -0.146 0.132 0.136 0.080 -4.745 -2.641 0.499
H12 1.294 -0.725 1.514 0.080 0.006 0.045 3.030 -0.968 2.265 -0.169
H13 0.514 -1.015 -1.310 -0.021 -0.065 0.019 -1.232 0.025 0.219 -0.014
H14 2.165 -0.711 -0.829 0.026 -0.160 -0.135 -2.594 1.305 0.439 0.168
H15 0.136 1.366 -1.657 0.076 0.040 0.123 -3.795 1.033 -2.299 0.265
H16 1.784 1.708 -1.453 0.010 0.050 0.065 -0.477 -0.536 0.495 0.000

Sum of the work: 9.910 eV. Energy above the relaxed shape: 9.274 eV

C=C(C)[C@H]1COC(=O)[C@@H]1NC(C)=O:

atom x y z dx dy dz Fx Fy Fz work
C1 1.304 0.057 -2.487 0.039 -0.009 -0.026 -1.541 0.541 1.181 0.048
C2 0.406 0.599 -1.627 -0.005 -0.033 -0.022 0.842 -0.039 0.132 0.003
C3 -0.973 1.037 -1.997 0.003 0.003 0.015 1.142 -0.680 -1.762 0.013
C4 0.829 0.845 -0.209 -0.011 -0.033 -0.023 0.389 1.158 0.743 0.030
C5 0.947 2.352 0.141 0.004 -0.004 -0.055 0.052 -1.404 2.328 0.061
O6 0.891 2.391 1.681 -0.015 0.008 0.042 -0.238 -0.473 -1.370 0.029
C7 0.328 1.236 2.142 -0.040 -0.004 0.041 1.022 0.512 -0.859 0.039
O8 0.314 0.936 3.304 0.004 -0.020 0.041 -0.312 -0.011 -0.463 0.010
C9 -0.104 0.410 0.920 -0.015 0.022 -0.008 0.899 -1.138 0.469 0.021
N10 -0.038 -0.997 1.233 -0.007 0.005 -0.042 -0.310 -0.928 0.430 0.010
C11 -0.957 -1.932 0.737 -0.029 -0.047 -0.010 1.686 2.698 0.476 0.090
C12 -0.886 -3.261 1.317 0.010 0.011 -0.015 -1.664 -1.223 0.724 0.020
O13 -1.701 -1.581 -0.131 -0.009 -0.014 0.016 -1.358 -0.116 -1.269 0.003
H14 0.967 -0.137 -3.485 -0.022 -0.025 0.006 0.348 -0.105 -0.489 0.004
H15 2.263 -0.242 -2.108 0.009 -0.002 0.039 0.232 -0.142 -0.274 0.004
H16 -1.086 0.884 -3.073 0.020 -0.021 0.011 -0.156 0.240 0.054 0.004
H17 -1.226 2.029 -1.752 -0.040 -0.048 0.019 0.121 1.453 0.199 0.035
H18 -1.704 0.459 -1.536 0.007 0.047 -0.035 -1.159 -1.350 0.926 0.052
H19 1.813 0.408 -0.016 -0.004 -0.008 0.009 -0.115 -0.107 -0.083 0.000
H20 1.881 2.792 -0.115 0.006 -0.025 0.000 0.602 0.318 -0.204 0.002
H21 0.126 2.928 -0.187 0.023 -0.011 -0.006 -0.846 0.636 -0.453 0.012
H22 -1.097 0.679 0.683 0.025 0.021 -0.008 -1.342 0.298 -0.322 0.012
H23 0.350 -1.214 2.137 -0.037 0.008 -0.028 0.137 0.074 0.077 0.003
H24 -0.820 -3.995 0.541 0.009 -0.007 0.024 -0.108 -0.374 -0.506 0.005
H25 -0.083 -3.422 1.977 -0.015 0.001 -0.042 1.081 0.041 0.814 0.025
H26 -1.825 -3.453 1.888 0.009 -0.006 0.033 0.595 0.121 -0.500 0.006

Sum of the work: 0.543 eV. Energy above the relaxed shape: 0.551 eV